Bond lengths and angles (calculated, gas phase, atoms numbered as in the SMILES, hydrogens last)

O[C@H](/C=C\c1ccc(F)cc1)c1ccc(Cl)cc1

bond	length (Å)
O1-C2	1.428
C2-C3	1.501
C3=C4	1.341
C4-C5	1.472
C5:C6	1.399
C6:C7	1.390
C7:C8	1.382
C8-F9	1.342
C8:C10	1.383
C10:C11	1.388
C2-C12	1.509
C12:C13	1.391
C13:C14	1.392
C14:C15	1.387
C15-Cl16	1.732
C15:C17	1.389
C17:C18	1.388
C11:C5	1.399
C18:C12	1.394

angle	value (degrees)
O1-C2-C3	110.8
O1-C2-C12	108.9
C3-C2-C12	110.3
C2-C3-C4	126.3
C3-C4-C5	128.2
C4-C5-C6	123.3
C4-C5-C11	118.4
C6-C5-C11	118.2
C5-C6-C7	121.1
C6-C7-C8	118.7
C7-C8-F9	118.9
C7-C8-C10	122.2
F9-C8-C10	118.9
C8-C10-C11	118.3

CC(C)[C@H](O)/C=C/Cl

bond	length (Å)
C1-C2	1.523
C2-C3	1.523
C2-C4	1.525
C4-O5	1.426
C4-C6	1.497
C6=C7	1.328
C7-Cl8	1.726

angle	value (degrees)
C1-C2-C3	110.7
C1-C2-C4	110.7
C3-C2-C4	110.4
C2-C4-O5	107.1
C2-C4-C6	112.6
O5-C4-C6	109.7
C4-C6-C7	122.2
C6-C7-Cl8	123.0

CC(C)[C@H](O)/C=C\Cl

bond	length (Å)
C1-C2	1.523
C2-C3	1.524
C2-C4	1.525
C4-O5	1.428
C4-C6	1.496
C6=C7	1.330
C7-Cl8	1.730

angle	value (degrees)
C1-C2-C3	110.7
C1-C2-C4	110.4
C3-C2-C4	110.5
C2-C4-O5	107.2
C2-C4-C6	112.3
O5-C4-C6	109.0
C4-C6-C7	127.2
C6-C7-Cl8	124.0

N[C@H]([SiH3])C(=O)NCc1ccc(Cl)cc1

bond	length (Å)
N1-C2	1.465
C2-Si3	1.896
C2-C4	1.515
C4=O5	1.224
C4-N6	1.350
N6-C7	1.451
C7-C8	1.507
C8:C9	1.397
C9:C10	1.388
C10:C11	1.390
C11-Cl12	1.732
C11:C13	1.386
C13:C14	1.392
C14:C8	1.391

angle	value (degrees)
N1-C2-Si3	110.3
N1-C2-C4	112.5
Si3-C2-C4	106.0
C2-C4-O5	120.8
C2-C4-N6	115.2
O5-C4-N6	124.0
C4-N6-C7	121.4
N6-C7-C8	112.6
C7-C8-C9	120.0
C7-C8-C14	121.0
C9-C8-C14	119.0
C8-C9-C10	120.7
C9-C10-C11	119.2
C10-C11-Cl12	119.4